Conformers (calculated, isolated molecules, atoms numbered as in the SMILES, hydrogens last, ±0.1 kcal/mol):

C[S@](=O)[C@H]1COC(=O)[C@@H]1CO

{"conformer": "1", "shape": "C1-S2-C4-C5 62°; C7-C9-C10-O11 64°; C9-C10-O11-H21 -54°; hydrogen bond O11-H···O8 2.09 Å", "delta_e_kcal_per_mol": 0.00}
{"conformer": "2", "shape": "C1-S2-C4-C5 -80°; C7-C9-C10-O11 167°; C9-C10-O11-H21 66°; hydrogen bond O11-H···O3 1.87 Å", "delta_e_kcal_per_mol": 0.23}
{"conformer": "3", "shape": "C1-S2-C4-C5 -58°; C7-C9-C10-O11 -63°; C9-C10-O11-H21 171°", "delta_e_kcal_per_mol": 0.50}
{"conformer": "4", "shape": "C1-S2-C4-C5 60°; C7-C9-C10-O11 -69°; C9-C10-O11-H21 158°", "delta_e_kcal_per_mol": 0.60}
{"conformer": "5", "shape": "C1-S2-C4-C5 -57°; C7-C9-C10-O11 -174°; C9-C10-O11-H21 -53°", "delta_e_kcal_per_mol": 1.82}

C[S@](=O)[C@@H]1COC(=O)[C@H]1CO

{"conformer": "1", "shape": "C1-S2-C4-C5 -64°; C7-C9-C10-O11 -162°; C9-C10-O11-H21 -57°; hydrogen bond O11-H···O3 1.91 Å", "delta_e_kcal_per_mol": 0.00}
{"conformer": "2", "shape": "C1-S2-C4-C5 -176°; C7-C9-C10-O11 59°; C9-C10-O11-H21 -79°", "delta_e_kcal_per_mol": 0.17}
{"conformer": "3", "shape": "C1-S2-C4-C5 57°; C7-C9-C10-O11 64°; C9-C10-O11-H21 -170°", "delta_e_kcal_per_mol": 1.06}
{"conformer": "4", "shape": "C1-S2-C4-C5 -67°; C7-C9-C10-O11 -65°; C9-C10-O11-H21 56°; hydrogen bond O11-H···O8 2.12 Å", "delta_e_kcal_per_mol": 1.30}